Calculated reaction enthalpies from bond strengths (isolated molecules, 298.15 K, bond dissociation enthalpies in kcal/mol, ±0.4 kcal/mol):

OCC(O)(O)CF + Br -> OC(O)(CF)CBr + O; broken C-O in OCC(O)(O)CF 97.0, Br-H in Br 87.2; formed C-Br in OC(O)(CF)CBr 70.9, O-H in O 118.6; ΔH 184.2 - 189.5 = -5.3 kcal/mol

COCSCCN + F -> COCF + NCCS; broken C-S in COCSCCN 71.6, F-H in F 136.3; formed C-F in COCF 115.9, S-H in NCCS 87.0; ΔH 207.9 - 202.9 = 5.0 kcal/mol

C=CC=CC + S -> C=C(S)C=CC + [H][H]; broken C-H in C=CC=CC 101.2, S-H in S 90.9; formed C-S in C=C(S)C=CC 76.8, H-H in [H][H] 104.1; ΔH 192.1 - 180.9 = 11.2 kcal/mol

NCCC#CCC(=O)O + CCl -> CN + O=C(O)CC#CCCCl; broken N-C in NCCC#CCC(=O)O 89.2, C-Cl in CCl 83.6; formed N-C in CN 84.2, C-Cl in O=C(O)CC#CCCCl 85.7; ΔH 172.8 - 169.9 = 2.9 kcal/mol

CP(C)(=O)CCl + S -> CP(=O)(CS)CCl + [H][H]; broken C-H in CP(C)(=O)CCl 103.4, S-H in S 90.9; formed C-S in CP(=O)(CS)CCl 75.8, H-H in [H][H] 104.1; ΔH 194.3 - 179.9 = 14.4 kcal/mol

C=CCC(C)=O + [H][H] -> C + C=CCC=O; broken C-C in C=CCC(C)=O 84.2, H-H in [H][H] 104.1; formed C-H in C 104.7, C-H in C=CCC=O 88.8; ΔH 188.3 - 193.5 = -5.2 kcal/mol